Calculated reaction energies (gas phase, 298.15 K, machine-learned potential, ±3 kJ/mol):

reaction: type | heat of reaction (kJ/mol)
C#CCc1cccnc1C#CC + [H][H] ⇌ C=CCc1cccnc1C#CC: hydrogenation of the C#C bond to C=C | -174.3
C#CCc1cccnc1C#CC + O[N+](=O)[O-] ⇌ C#CCc1c([N+](=O)[O-])ccnc1C#CC + O: nitration of the aromatic ring with nitric acid | -106.7
C#CCc1cccnc1C#CC + ClCl ⇌ C#CCc1ccc(Cl)nc1C#CC + Cl: chlorination of the aromatic ring | -128.0
C#CCc1cccnc1C#CC + C ⇌ C#CC + CC#Cc1ncccc1C: exchange of groups with methane | -0.2
C#CCc1cccnc1C=O + C ⇌ C#CC + Cc1cccnc1C=O: exchange of groups with methane | 4.8
C#CCc1cccnc1C=O + C ⇌ C#C + CCc1cccnc1C=O: exchange of groups with methane | 27.3
C#CCc1cccnc1C=O + CO ⇌ C#CCc1cccnc1C(O)OC: addition of methanol to the carbonyl group | -50.7
C#CCc1cccnc1C=O + ClCl ⇌ C#CCc1ccc(Cl)nc1C=O + Cl: chlorination of the aromatic ring | -125.9